Computed vibrations of N=C(CB(O)O)OCCN, C4H11BN2O3 (isolated molecules, harmonic):

Harmonic vibrations (cm^-1): 25, 62, 80, 102, 131, 185, 248, 279, 310, 374, 378, 402, 497, 516, 559, 611, 694, 797, 838, 851, 856, 887, 906, 938, 955, 1026, 1036, 1110, 1130, 1152, 1170, 1194, 1209, 1267, 1270, 1352, 1366, 1408, 1421, 1446, 1457, 1462, 1508, 1511, 1660, 1699, 3003, 3027, 3045, 3080, 3085, 3089, 3514, 3518, 3540, 3600, 3856
Zero-point energy: 458.7 kJ/mol
Entropy at 298.15 K (vibrations below 60 cm^-1 counted as 60): 438.2 J/(mol K)
Rotational constants (GHz): 3.453, 0.518, 0.466